**Calculated isomers (gas phase, 298.15 K)**

C6H9NO4S (±0.9 kJ/mol)

| isomer | relative enthalpy (kJ/mol) |
| --- | --- |
| CS(=O)(=O)[C@](O)(C#N)C[C@@H]1CO1 | 0 |
| CS(=O)(=O)[C@](O)(C#N)C[C@H]1CO1 | 0 |

C8H10ClNO (±2 kJ/mol)

| isomer | relative enthalpy (kJ/mol) |
| --- | --- |
| CC(=O)Cc1ccc(CCl)[nH]1 | 0 |
| OCCc1ncccc1CCl | 7 |
| OC[C@H](Cl)Cc1ccncc1 | 10 |

C9H8F3N3O2S2 (±1.2 kJ/mol)

| isomer | relative enthalpy (kJ/mol) |
| --- | --- |
| C[C@H]1S[C@H]2S[C@H](C(F)(F)F)[C@H](C(=O)c3nnno3)[C@H]21 | 0 |
| C[C@H]1S[C@H]2S[C@@H](C(F)(F)F)[C@H](C(=O)c3nnno3)[C@H]21 | 6 |
| C[C@H]1S[C@H]2S[C@@H](C(F)(F)F)[C@@H](C(=O)c3nnno3)[C@@H]21 | 74 |
| C[C@H]1S[C@@H]2S[C@H](C(F)(F)F)[C@H](C(=O)c3nnno3)[C@H]21 | 79 |

C11H20N2O (±1 kJ/mol)

| isomer | relative enthalpy (kJ/mol) |
| --- | --- |
| C[C@H]1CCN[C@H]2CCCC[C@]12C(N)=O | 0 |
| C[C@H]1CCN[C@@H]2CCCC[C@@]12C(N)=O | 11 |
| C[C@H]1CCN[C@H]2CCCC[C@@]12C(N)=O | 23 |
| C[C@H]1CCN[C@@H]2CCCC[C@]12C(N)=O | 29 |

C19H28N4O (±1.4 kJ/mol)

| isomer | relative enthalpy (kJ/mol) |
| --- | --- |
| CCO[C@H]1CCCC[C@H](CCc2nncc3cc(NC)ccc23)N1 | 0 |
| CCO[C@H]1CCCC[C@@H](CCc2nncc3cc(NC)ccc23)N1 | 5 |

C18H20N2O (±1.3 kJ/mol)

| isomer | relative enthalpy (kJ/mol) |
| --- | --- |
| C[C@H](CC=O)c1ccncc1/C=C/CNc1ccccc1 | 0 |
| C[C@H](CC=O)c1ccncc1/C=C\CNc1ccccc1 | 1 |

C7H13NOS (±0.8 kJ/mol)

| isomer | relative enthalpy (kJ/mol) |
| --- | --- |
| N[C@H]1COC[C@@H]2CCS[C@@H]21 | 0 |
| N[C@H]1COC[C@H]2CCS[C@H]21 | 3 |
| N[C@H]1COC[C@H]2CCS[C@@H]21 | 6 |
| N[C@H]1COC[C@@H]2CCS[C@H]21 | 7 |

C9H14N2S (±0.9 kJ/mol)

| isomer | relative enthalpy (kJ/mol) |
| --- | --- |
| N#C[C@H]1CCN[C@H]2CSCC[C@H]12 | 0 |
| N#C[C@H]1CCN[C@H]2CSCC[C@@H]12 | 13 |
| N#C[C@H]1CCN[C@@H]2CSCC[C@@H]12 | 30 |
| N#C[C@H]1CCN[C@@H]2CSCC[C@H]12 | 32 |